Electron affinities of radicals (computed, gas phase, 298.15 K, ±0.03 eV):

radical                                           anion                                              electron affinity (eV)
CSc1c(Cl)c(C=N[O])c2ncnnc2c1N                     CSc1c(Cl)c(C=N[O-])c2ncnnc2c1N                     2.114
CSc1c(C(C)=O)cc(O[C](C)C(N)=O)c2c(C(N)=O)cccc12   CSc1c(C(C)=O)cc(O[C-](C)C(N)=O)c2c(C(N)=O)cccc12   2.186
CSc1c(CC[O])cccc1C(F)F                            CSc1c(CC[O-])cccc1C(F)F                            2.338
[CH2]C(=O)c1cc(OC(C)C(N)=O)c2c(C(N)=O)cccc2c1SC   [CH2-]C(=O)c1cc(OC(C)C(N)=O)c2c(C(N)=O)cccc2c1SC   2.632
CSc1c(Cl)c(C=NO)c2ncnnc2c1[NH]                    CSc1c(Cl)c(C=NO)c2ncnnc2c1[NH-]                    3.013
CSC1=C[N]N=N1                                     CSc1c[n-]nn1                                       3.058
CSc1cc(C([O])(c2cccc(F)c2)C(C)C)nc(C#N)n1         CSc1cc(C([O-])(c2cccc(F)c2)C(C)C)nc(C#N)n1         3.390
CSc1c(C(C)=O)cc(OC(C)C(N)=O)c2c(C([NH])=O)cccc12  CSc1c(C(C)=O)cc(OC(C)C(N)=O)c2c(C([NH-])=O)cccc12  3.717
CSc1c(C(C)=O)cc(OC(C)C([NH])=O)c2c(C(N)=O)cccc12  CSc1c(C(C)=O)cc(OC(C)C([NH-])=O)c2c(C(N)=O)cccc12  4.026